Conformers, calculated (isolated molecules, atoms numbered as in the SMILES, hydrogens last, machine-learned potential, ±0.4 kJ/mol)

C[Si](C)(C)[C@@H]1CN(CCO)[C@H](Br)[C@@]1(Br)[Si](C)(C)CC#N:

conformer: shape | energy above the lowest (kJ/mol)
1: C1-Si2-C5-C6 -167°; C6-N7-C8-C9 169°; N7-C8-C9-O10 64°; C8-C9-O10-H37 48°; C11-C13-Si15-C16 -65° | 0.0
2: C1-Si2-C5-C6 -166°; C6-N7-C8-C9 -77°; N7-C8-C9-O10 -84°; C8-C9-O10-H37 81°; C11-C13-Si15-C16 -67° | 7.7
3: C1-Si2-C5-C6 -52°; C6-N7-C8-C9 51°; N7-C8-C9-O10 52°; C8-C9-O10-H37 167°; C11-C13-Si15-C16 -68° | 7.7
4: C1-Si2-C5-C6 -166°; C6-N7-C8-C9 82°; N7-C8-C9-O10 -66°; C8-C9-O10-H37 -178°; C11-C13-Si15-C16 -180° | 11.2
5: C1-Si2-C5-C6 -51°; C6-N7-C8-C9 176°; N7-C8-C9-O10 -171°; C8-C9-O10-H37 -172°; C11-C13-Si15-C16 180° | 11.4

C[C@@H]1C[C@@](F)(S(C)(=O)=O)O[C@H](C(=O)n2nccn2)[C@H]1C(C)(C)C:

1: C3-C4-S6-C7 179°; O10-C11-C12-O13 -117°; C11-C12-N14-N15 11°; C11-C19-C20-C21 -68° | 0.0
2: C3-C4-S6-C7 -180°; O10-C11-C12-O13 -45°; C11-C12-N14-N15 -20°; C11-C19-C20-C21 -67° | 8.8
3: C3-C4-S6-C7 -76°; O10-C11-C12-O13 -117°; C11-C12-N14-N15 -168°; C11-C19-C20-C21 -67° | 11.9
4: C3-C4-S6-C7 -84°; O10-C11-C12-O13 -28°; C11-C12-N14-N15 -14°; C11-C19-C20-C21 177° | 17.1
5: C3-C4-S6-C7 -176°; O10-C11-C12-O13 -10°; C11-C12-N14-N15 168°; C11-C19-C20-C21 166°; C1 on C2 axial; F5 on C4 axial; S6 on C4 equatorial; C12 on C11 axial; C20 on C19 axial | 17.2

Cc1cnoc1Nc1cc(C(=O)O)ccc1C=O:

1: O5-C6-N7-C8 -5°; C6-N7-C8-C9 -1°; C9-C10-C11-O12 180°; C10-C11-O13-H25 180°; C15-C16-C17-O18 -179°; hydrogen bond N7-H···O18 1.81 Å | 0.0
2: O5-C6-N7-C8 -130°; C6-N7-C8-C9 5°; C9-C10-C11-O12 -4°; C10-C11-O13-H25 180°; C15-C16-C17-O18 177°; hydrogen bond N7-H···O18 1.89 Å | 0.4
3: O5-C6-N7-C8 -130°; C6-N7-C8-C9 6°; C9-C10-C11-O12 177°; C10-C11-O13-H25 179°; C15-C16-C17-O18 177°; hydrogen bond N7-H···O18 1.89 Å | 1.1
4: O5-C6-N7-C8 5°; C6-N7-C8-C9 0°; C9-C10-C11-O12 -1°; C10-C11-O13-H25 180°; C15-C16-C17-O18 179°; hydrogen bond N7-H···O18 1.82 Å | 2.3

C#C[C@@H]1CNCC[C@H](CSc2nn[nH]n2)C1:

1: C7-C8-C9-S10 166°; C8-C9-S10-C11 -75°; C9-S10-C11-N12 -5° | 0.0
2: C7-C8-C9-S10 166°; C8-C9-S10-C11 -76°; C9-S10-C11-N12 -5° | 0.3
3: C7-C8-C9-S10 66°; C8-C9-S10-C11 75°; C9-S10-C11-N12 8° | 1.6
4: C7-C8-C9-S10 59°; C8-C9-S10-C11 73°; C9-S10-C11-N12 10° | 3.8
5: C7-C8-C9-S10 67°; C8-C9-S10-C11 74°; C9-S10-C11-N12 9° | 3.8

C=CCCC(=O)[C@@H](O)CC#N:

1: C1-C2-C3-C4 109°; C2-C3-C4-C5 -68°; C3-C4-C5-O6 -47°; C4-C5-C7-O8 168°; C5-C7-O8-H20 8°; hydrogen bond O8-H···O6 1.96 Å | 0.0
2: C1-C2-C3-C4 111°; C2-C3-C4-C5 66°; C3-C4-C5-O6 17°; C4-C5-C7-O8 178°; C5-C7-O8-H20 0°; hydrogen bond O8-H···O6 1.95 Å | 3.5
3: C1-C2-C3-C4 -109°; C2-C3-C4-C5 72°; C3-C4-C5-O6 27°; C4-C5-C7-O8 -175°; C5-C7-O8-H20 -2°; hydrogen bond O8-H···O6 1.98 Å | 4.7
4: C1-C2-C3-C4 118°; C2-C3-C4-C5 177°; C3-C4-C5-O6 9°; C4-C5-C7-O8 179°; C5-C7-O8-H20 -1°; hydrogen bond O8-H···O6 1.94 Å | 4.7
5: C1-C2-C3-C4 -111°; C2-C3-C4-C5 -66°; C3-C4-C5-O6 -36°; C4-C5-C7-O8 168°; C5-C7-O8-H20 12°; hydrogen bond O8-H···O6 2.01 Å | 5.1